Computed bond dissociation enthalpies of CS(=O)(=O)C1C=COC1 (gas phase, 298.15 K, ±0.5 kcal/mol)

bond: radicals formed | bond dissociation enthalpy (kcal/mol)
- C-S: C[S](=O)=O + [CH]1C=COC1 | 55.7
- C-S: [CH3] + O=[S](=O)C1C=COC1 | 71.3
- C-H: CS(=O)(=O)[C]1C=COC1 + [H] | 84.0
- C-H: CS(=O)(=O)C1[CH]OC=C1 + [H] | 93.1
- C-H: [CH2]S(=O)(=O)C1C=COC1 + [H] | 104.5
- C-H: CS(=O)(=O)C1C=[C]OC1 + [H] | 116.8
- C-H: CS(=O)(=O)C1[C]=COC1 + [H] | 120.6